## Deprotonation enthalpies, calculated (isolated molecules, 298.15 K, from a machine-learned potential, ±2 kJ/mol)

### CS(=O)(=O)c1cccc(C(=O)CC2OCCCS2)c1

ion formed                               atom  deprotonation enthalpy (kJ/mol)
CS(=O)(=O)c1cccc(C(=O)[CH-]C2OCCCS2)c1   C     1441.6
[CH2-]S(=O)(=O)c1cccc(C(=O)CC2OCCCS2)c1  C     1503.3

### CN=CNC(C)=O

ion formed        atom  deprotonation enthalpy (kJ/mol)
CN=C[N-]C(C)=O    N     1458.2
[CH2-]C(=O)NC=NC  C     1524.9